Geometry, calculated (isolated molecules, Å, at the energy minimum)

31
C9H11F3N6O2
H 0.4754 -0.0558 3.4461
F 2.0892 -2.5704 0.2431
C -1.3633 -0.6712 -1.0483
H -2.2043 -1.3548 -0.9657
H -1.5121 -0.1870 -3.1447
O -3.0097 0.6575 -0.0776
C 2.0916 -1.2794 0.5951
H 1.5574 -1.6830 -1.9414
H 0.4139 0.9515 -2.4769
C 1.0839 -0.4666 -0.2165
N -1.3807 2.0944 1.9722
C -0.2115 1.4168 1.9333
H -1.7446 2.7322 1.2831
F 1.8431 -1.2332 1.9062
N -1.9760 0.6611 -0.7212
N -1.4553 0.8248 3.6741
N 0.4955 -0.0470 -2.6186
C -0.3202 -1.0587 0.0033
N 0.7653 1.7734 1.0100
H -0.7003 -0.8518 1.0009
O -1.3965 1.6752 -1.1023
H 2.4379 -0.1619 -1.8897
H -0.7187 -1.7120 -2.7729
N -2.1415 1.7039 3.0072
C 1.2988 1.0038 0.1535
C -0.2626 0.6144 3.0512
C 1.4662 -0.6201 -1.7119
H 2.0716 1.4755 -0.4517
F 3.3354 -0.8231 0.4087
H -0.2229 -2.1428 -0.0786
C -0.8048 -0.6655 -2.4698
SMILES: O=[N+]([O-])[C@H]1CNC[C@](/C=N\c2cnn[nH]2)(C(F)(F)F)C1

31
C9H11F3N6O2
H 0.2365 1.3646 1.5346
H -1.9460 0.8993 -1.7435
O -0.9855 2.8123 -2.9592
F -1.9457 -2.1801 -1.4535
H 2.1747 -1.5157 3.3984
N 3.6830 -2.5179 2.4603
N 0.7964 -0.9738 1.1573
H -0.6060 -0.1156 -2.2710
C 1.9851 -1.6819 1.2916
O 1.1540 3.0039 -2.6469
C -1.1416 -0.3509 -0.1742
H -2.5495 0.9193 0.8327
H 2.8711 -2.4129 -0.6161
F -2.4236 -2.1574 0.6474
H -1.5549 -0.0414 1.9274
C 0.1311 -1.1203 0.0806
N 2.5381 -1.8316 2.5156
N 3.8991 -2.8018 1.2045
C -0.9770 0.4985 -1.4491
H 0.9905 1.3238 -1.0058
N 0.0535 2.5513 -2.3719
C -2.2427 -1.3772 -0.4224
F -3.4122 -0.7976 -0.6973
C -1.5398 0.5471 1.0138
C 2.8814 -2.3085 0.4533
N -0.6646 1.6872 1.2079
H 0.1791 3.3044 0.2059
H -1.4876 2.9250 -0.2450
C -0.5188 2.4914 0.0135
C -0.0321 1.6547 -1.1751
H 0.4539 -1.7984 -0.7138
SMILES: O=[N+]([O-])[C@H]1CNC[C@@](/C=N/c2cnn[nH]2)(C(F)(F)F)C1

17
C6H8N2O
C -2.5838 1.0071 0.2865
O -1.8176 -1.1649 0.8975
C 0.8251 -0.7926 0.2978
H -0.0115 0.9718 -0.5722
C -1.5371 -0.0406 0.5465
H -3.5403 0.6859 0.6860
H -2.2917 1.9647 0.7157
H 0.7641 -1.4682 1.1397
N 2.9373 1.5279 -1.4309
N 1.0177 -1.3855 -1.0231
H 2.9537 -1.3175 0.0335
C 2.5902 0.5224 -0.9768
C -0.0954 0.3866 0.3448
H -2.6714 1.1493 -0.7918
C 2.1530 -0.7133 -0.3675
H 1.1369 -2.3890 -0.9541
H 0.1707 1.0558 1.1685
SMILES: CC(=O)C[C@H]1N[C@H]1C#N

14
C4H5BrN2O2
C 0.3694 -0.2817 -1.1594
C -0.0524 -0.7873 0.2249
H 0.8112 -1.3566 0.5871
C -0.0899 0.4931 1.0542
N -1.2098 -1.6319 0.2993
H 1.4743 1.4435 -1.6867
C 0.8663 1.4324 0.3299
H 0.1516 0.3793 2.1033
O 1.4001 2.4152 0.7661
O 0.2375 -0.8457 -2.2122
H -2.0308 -1.1302 -0.0152
H -1.0871 -2.4245 -0.3176
N 0.9932 0.9396 -0.9587
Br -1.8335 1.3548 0.9850
SMILES: N[C@H]1C(=O)NC(=O)[C@H]1Br

14
C4H5BrN2O2
Br 0.7533 1.5461 2.2712
O 0.1339 -1.3997 -1.9750
C -0.3640 1.6423 -0.3688
O -0.5829 2.8200 -0.3908
H -0.3939 1.1549 -2.4202
H 0.3102 -1.9960 1.7363
H 1.4890 -0.4709 0.3734
H 0.0057 -2.5346 0.2216
C -0.2303 0.7212 0.8393
H -1.2255 0.5080 1.2240
C 0.0871 -0.4885 -1.1920
N -0.1484 -1.7680 0.8654
C 0.3975 -0.5582 0.2980
N -0.2317 0.8233 -1.4826
SMILES: N[C@H]1C(=O)NC(=O)[C@@H]1Br

27
C13H10N2O2
N -5.1901 1.4198 4.8872
C -3.5081 -0.7467 2.7087
H 4.6716 -0.9745 -4.2427
H 0.5132 0.8664 -0.0872
C -0.6932 -0.8433 0.2410
C -4.4309 1.0497 4.0944
C -1.6400 1.0208 1.6379
C -1.6397 -0.3174 1.2198
H 1.0286 -1.8249 -1.5369
C 0.3242 -0.1716 -0.3339
O 5.6161 1.1912 -4.2390
C -2.5898 -1.1861 1.7684
H 2.8251 -1.8449 -3.0253
H -0.9267 1.7197 1.2261
C -2.5513 1.4706 2.5756
C 3.0736 -0.8059 -2.8383
H -0.8345 -1.8836 -0.0334
C 2.2325 -0.1281 -1.8843
C 1.2093 -0.7829 -1.2904
H -2.5465 2.5028 2.8938
N 4.6648 0.9770 -3.4958
O 4.1708 1.8066 -2.7413
C 4.1231 -0.3623 -3.5484
H -4.2365 -1.4252 3.1274
H -2.6042 -2.2208 1.4532
C -3.4896 0.5864 3.1177
H 2.4283 0.9071 -1.6542
SMILES: N#Cc1ccc(/C=C/C=C/C=C\[N+](=O)[O-])cc1